Computed reaction enthalpies from bond strengths (isolated molecules, 298.15 K, bond dissociation enthalpies in kcal/mol, machine-learned potential, ±0.4 kcal/mol):

Clc1ncn[nH]1 + C (methane) → CCl (chloromethane) + c1nc[nH]n1: ΔH 2.0 kcal/mol
  broken: Cl-C in Clc1ncn[nH]1 99.4, C-H in C (methane) 104.7
  formed: Cl-C in CCl (chloromethane) 83.6, C-H in c1nc[nH]n1 118.5